Enthalpies of homolysis of CCCOC(=O)NCF (computed, gas phase, 298.15 K, from a machine-learned potential, ±0.5 kcal/mol)

bond: radicals formed, enthalpy of homolysis (kcal/mol)
- N-H: CCCOC(=O)[N]CF + [H] (hydrogen atom), 109.6
- C-F: [CH2]NC(=O)OCCC + [F] (fluorine atom), 109.4
- C-H: [CH2]CCOC(=O)NCF + [H] (hydrogen atom), 101.7
- C-N: CCCOC([NH])=O + [CH2]F, 100.8
- C-N: CCCO[C]=O + [NH]CF, 100.0
- C-O: CCC[O] + O=[C]NCF, 99.9
- C-H: CCCOC(=O)N[CH]F + [H] (hydrogen atom), 98.7
- C-H: CC[CH]OC(=O)NCF + [H] (hydrogen atom), 98.6
- C-H: C[CH]COC(=O)NCF + [H] (hydrogen atom), 98.3
- C-C: [CH3] (methyl radical) + [CH2]COC(=O)NCF, 90.8
- C-O: [CH2]CC + [O]C(=O)NCF, 90.1
- C-C: [CH2]C (ethyl radical) + [CH2]OC(=O)NCF, 88.5